Calculated conformers (gas phase, atoms numbered as in the SMILES, hydrogens last, ±0.4 kJ/mol)

**C1CN[C@@]23OCC[C@@H]2CSCC[C@@H]3C1**

conformer: shape | relative energy (kJ/mol)
1: O5 on C4 axial; C8 on C4 equatorial; C12 on C13 equatorial | 0.0
2: differs in other angles | 20.3
3: differs in other angles | 24.0
4: differs in other angles | 29.1

**C1CN[C@@H]2[C@H](C1)C[C@@H]1CC[C@H]12**

conformer: shape; relative energy (kJ/mol)
1: differs in other angles; 0.0
2: differs in other angles; 6.8

**C1CN[C@@H]2[C@@H](C1)C[C@@H]1CCC[C@@H]12**

conformer: shape | relative energy (kJ/mol)
1: C12 on C4 equatorial; C7 on C5 equatorial | 0.0
2: C12 on C4 equatorial; C7 on C5 equatorial | 3.1
3: differs in other angles | 26.2

**C1CN[C@@H]2[C@@H](C1)C[C@H]1CCC[C@@H]12**

1: C12 on C4 equatorial; C7 on C5 equatorial | 0.0
2: differs in other angles | 12.4
3: differs in other angles | 19.3

**C1CN[C@@H]2[C@@H](C1)C[C@H]1CCC[C@H]12**

1: C12 on C4 equatorial; C7 on C5 equatorial | 0.0
2: C12 on C4 equatorial; C7 on C5 equatorial | 2.6
3: C12 on C4 equatorial; C7 on C5 equatorial | 6.2
4: differs in other angles | 29.8

**C1CN[C@@H]2[C@@H](C1)C[C@@H]1CCCO[C@@H]12**

1: C13 on C4 equatorial; C7 on C5 equatorial; C7 on C8 axial; C4 on C13 equatorial | 0.0
2: differs in other angles | 8.5
3: differs in other angles | 14.3
4: hydrogen bond N3-H···O12 2.21 Å | 22.2